Proton affinities of CC(N)Cc1ccccc1, computed (gas phase, 298.15 K, ±0.02 eV):

ion formed: atom, proton affinity (eV)
CC([NH3+])Cc1ccccc1: N, 9.769